Distorted molecules, calculated positions (nm), relaxed positions (nm), forces (kJ/mol/nm, ±9) and work on the way back, half of force times distance (kJ/mol). Atoms in the order of the SMILES, hydrogens last

CN(C)CC(=O)CC(O)O:

Positions:
C1 -0.1215 -0.2104 0.0652
N2 -0.0233 -0.0898 0.0486
C3 0.1150 -0.1260 0.1049
C4 -0.0884 0.0224 0.1129
C5 0.0017 0.1546 0.0711
O6 0.0579 0.2135 0.1673
C7 0.0044 0.2071 -0.0618
C8 0.0584 0.1294 -0.1861
O9 -0.0145 -0.0048 -0.2063
O10 0.1820 0.0919 -0.1284
H11 -0.1943 -0.1843 0.0170
H12 -0.0643 -0.2937 0.0147
H13 -0.1390 -0.2227 0.1658
H14 0.1527 -0.2027 0.0493
H15 0.0815 -0.1518 0.2220
H16 0.1579 -0.0414 0.0827
H17 -0.0880 0.0215 0.2135
H18 -0.1816 0.0149 0.0724
H19 -0.1323 0.2067 -0.1012
H20 0.0121 0.2928 -0.0502
H21 0.0549 0.1718 -0.2791
H22 0.0056 -0.0618 -0.1305
H23 0.2302 0.0295 -0.2061

Relaxed positions:
C1 -0.1183 -0.2111 0.0599
N2 -0.0284 -0.0977 0.0439
C3 0.1011 -0.1259 0.1053
C4 -0.0881 0.0219 0.1026
C5 -0.0091 0.1481 0.0694
O6 0.0534 0.2045 0.1563
C7 -0.0167 0.2048 -0.0711
C8 0.0539 0.1235 -0.1794
O9 -0.0078 0.0033 -0.2113
O10 0.1863 0.1038 -0.1340
H11 -0.2122 -0.1911 0.0087
H12 -0.0728 -0.2996 0.0158
H13 -0.1394 -0.2318 0.1656
H14 0.1435 -0.2148 0.0590
H15 0.0912 -0.1435 0.2132
H16 0.1688 -0.0426 0.0890
H17 -0.0940 0.0145 0.2119
H18 -0.1892 0.0323 0.0622
H19 -0.1213 0.2143 -0.1005
H20 0.0286 0.3037 -0.0669
H21 0.0539 0.1820 -0.2716
H22 -0.0138 -0.0483 -0.1276
H23 0.2304 0.0502 -0.2003

Forces:
C1 10622 -1137 1579
N2 -66 -3104 380
C3 -7084 -1542 4064
C4 4449 1513 -3615
C5 -644 -1549 5005
O6 -1171 -1241 -2653
C7 -7061 -12434 -5519
C8 -704 -4651 5579
O9 749 2886 -1325
O10 2634 -2062 -4510
H11 -8016 2270 -5035
H12 -1041 497 844
H13 -425 -738 2211
H14 920 -2215 -987
H15 2000 581 -2622
H16 3302 4145 31
H17 32 -172 3582
H18 -2667 878 -922
H19 3408 -36 1308
H20 2448 13893 740
H21 150 1389 -1991
H22 -173 497 773
H23 -1664 2333 3084

Work:
C1 13.2
N2 11.5
C3 50.0
C4 18.9
C5 4.3
O6 22.8
C7 114.5
C8 34.0
O9 17.5
O10 6.0
H11 84.9
H12 3.4
H13 3.2
H14 4.4
H15 23.6
H16 15.6
H17 -2.4
H18 22.5
H19 19.1
H20 89.7
H21 -0.5
H22 6.2
H23 32.9

Sum of the work: 595.4 kJ/mol. Energy above the relaxed shape: 645.2 kJ/mol

C[C@H](CCO)OC(=O)CCF:

Positions:
C1 -0.2403 0.0911 -0.0239
C2 -0.1492 0.0112 0.0216
C3 -0.1566 -0.0179 0.1583
C4 -0.0346 -0.1088 0.2223
O5 -0.0402 -0.2379 0.1587
O6 -0.0142 0.0826 -0.0229
C7 0.0986 -0.0011 -0.0562
O8 0.0809 -0.1302 -0.0815
C9 0.2058 0.0938 -0.0898
C10 0.2799 0.0373 -0.2129
F11 0.1892 0.0519 -0.3336
H12 -0.2498 0.1172 -0.1589
H13 -0.3415 0.0483 -0.0160
H14 -0.2517 0.1928 0.0102
H15 -0.1352 -0.0893 -0.0429
H16 -0.1355 0.0821 0.2161
H17 -0.2528 -0.0640 0.1815
H18 -0.0481 -0.1228 0.3286
H19 0.0617 -0.0701 0.2009
H20 -0.0097 -0.2347 0.0771
H21 0.2781 0.0842 -0.0065
H22 0.1655 0.1779 -0.1032
H23 0.3758 0.0882 -0.2236
H24 0.2992 -0.0702 -0.2020

Relaxed positions:
C1 -0.2495 0.0969 -0.0398
C2 -0.1396 0.0072 0.0122
C3 -0.1481 -0.0154 0.1619
C4 -0.0411 -0.1078 0.2179
O5 -0.0454 -0.2368 0.1607
O6 -0.0145 0.0746 -0.0199
C7 0.0882 -0.0006 -0.0588
O8 0.0873 -0.1215 -0.0653
C9 0.2092 0.0831 -0.0920
C10 0.2820 0.0282 -0.2121
F11 0.2023 0.0448 -0.3245
H12 -0.2392 0.1124 -0.1469
H13 -0.3463 0.0511 -0.0203
H14 -0.2463 0.1938 0.0101
H15 -0.1397 -0.0881 -0.0403
H16 -0.1431 0.0814 0.2126
H17 -0.2459 -0.0591 0.1829
H18 -0.0574 -0.1203 0.3248
H19 0.0581 -0.0630 0.2055
H20 -0.0033 -0.2303 0.0742
H21 0.2757 0.0795 -0.0055
H22 0.1801 0.1866 -0.1079
H23 0.3751 0.0818 -0.2293
H24 0.3014 -0.0783 -0.2006

Forces:
C1 -8896 6343 -7961
C2 8834 -6606 -3276
C3 3261 650 5962
C4 -2520 -927 -2622
O5 -2326 -300 6649
O6 1311 -2545 1107
C7 -5823 -3861 -1330
O8 1703 6126 1714
C9 4353 -8111 315
C10 -1428 147 -933
F11 2150 -60 2434
H12 876 -1060 3693
H13 244 -25 318
H14 483 189 695
H15 -692 1937 1376
H16 -1139 -1425 -760
H17 188 170 226
H18 -162 -6 68
H19 721 956 -10
H20 2285 635 -5645
H21 -201 648 -297
H22 -2512 6541 -819
H23 -387 235 -775
H24 -323 352 -128

Work:
C1 122.6
C2 71.0
C3 25.4
C4 13.5
O5 12.5
O6 11.6
C7 31.0
O8 46.0
C9 50.4
C10 -2.5
F11 25.4
H12 29.3
H13 -1.3
H14 1.4
H15 4.5
H16 6.2
H17 1.2
H18 0.6
H19 2.1
H20 16.9
H21 -1.4
H22 12.0
H23 1.6
H24 -1.9

Sum of the work: 478.2 kJ/mol. Energy above the relaxed shape: 486.2 kJ/mol

Nc1ccc([C@H]2C(=O)OC[C@@H]2[SiH3])cc1:

Positions:
N1 -0.0432 0.3791 -0.2373
C2 -0.0429 0.2700 -0.1503
C3 0.0371 0.2699 -0.0361
C4 0.0410 0.1585 0.0469
C5 -0.0562 0.0106 0.0100
C6 -0.0252 -0.0769 0.1058
C7 -0.1605 -0.1368 0.1439
O8 -0.2633 -0.0798 0.1648
O9 -0.1493 -0.2717 0.1522
C10 -0.0142 -0.3123 0.1244
C11 0.0476 -0.1979 0.0449
Si12 0.2346 -0.1877 0.0515
C13 -0.1138 0.0454 -0.0957
C14 -0.1185 0.1559 -0.1791
H15 -0.0193 0.4666 -0.1938
H16 -0.1268 0.3876 -0.2927
H17 0.0965 0.3572 -0.0123
H18 0.1034 0.1610 0.1354
H19 0.0221 -0.0494 0.2009
H20 0.0365 -0.3287 0.2199
H21 -0.0187 -0.4061 0.0698
H22 0.0158 -0.2067 -0.0595
H23 0.2745 -0.1670 0.1924
H24 0.2826 -0.0751 -0.0304
H25 0.2943 -0.3137 0.0025
H26 -0.1750 -0.0407 -0.1192
H27 -0.1815 0.1545 -0.2670

Relaxed positions:
N1 -0.0432 0.3791 -0.2373
C2 -0.0429 0.2700 -0.1503
C3 0.0371 0.2699 -0.0361
C4 0.0410 0.1585 0.0469
C5 -0.0338 0.0447 0.0185
C6 -0.0252 -0.0769 0.1058
C7 -0.1605 -0.1368 0.1439
O8 -0.2633 -0.0798 0.1648
O9 -0.1493 -0.2717 0.1522
C10 -0.0142 -0.3123 0.1244
C11 0.0476 -0.1979 0.0449
Si12 0.2346 -0.1877 0.0515
C13 -0.1138 0.0454 -0.0957
C14 -0.1185 0.1559 -0.1791
H15 -0.0193 0.4666 -0.1938
H16 -0.1268 0.3876 -0.2927
H17 0.0965 0.3572 -0.0123
H18 0.1034 0.1610 0.1354
H19 0.0221 -0.0494 0.2009
H20 0.0365 -0.3287 0.2199
H21 -0.0187 -0.4061 0.0698
H22 0.0158 -0.2067 -0.0595
H23 0.2745 -0.1670 0.1924
H24 0.2826 -0.0751 -0.0304
H25 0.2943 -0.3137 0.0025
H26 -0.1750 -0.0407 -0.1192
H27 -0.1815 0.1545 -0.2670

Forces:
N1 103 15 211
C2 -1358 -941 -1327
C3 516 -1388 1645
C4 -1566 -1413 -1427
C5 7359 11381 2901
C6 -586 -5359 2636
C7 -305 -1105 953
O8 146 -6 -73
O9 -100 -192 -31
C10 16 -81 60
C11 171 -658 237
Si12 67 6 -18
C13 -4304 -2611 -4248
C14 818 1961 -138
H15 10 11 8
H16 5 -21 -25
H17 46 53 55
H18 -23 -187 131
H19 -49 678 -424
H20 -16 -12 -3
H21 1 -9 7
H22 19 -9 74
H23 -12 -1 6
H24 -3 3 -3
H25 -23 9 9
H26 -955 -34 -1309
H27 22 -92 93

Work:
N1 0.0
C2 0.0
C3 0.0
C4 0.0
C5 288.8
C6 0.0
C7 0.0
O8 0.0
O9 0.0
C10 0.0
C11 0.0
Si12 0.0
C13 0.0
C14 0.0
H15 0.0
H16 0.0
H17 0.0
H18 0.0
H19 0.0
H20 0.0
H21 0.0
H22 0.0
H23 0.0
H24 0.0
H25 0.0
H26 0.0
H27 0.0

Sum of the work: 288.8 kJ/mol. Energy above the relaxed shape: 366.4 kJ/mol